Reaction enthalpies from bond strengths (computed, isolated molecules, 298.15 K, bond dissociation enthalpies in kJ/mol, ±2 kJ/mol)

CN(C)CNCC=O + water (O) -> formic acid (O=CO) + CNCN(C)C: ΔH -25.8 kJ/mol
  broken: C-C in CN(C)CNCC=O 321.7, O-H in water (O) 496.4
  formed: C-O in formic acid (O=CO) 456.8, C-H in CNCN(C)C 387.1

CN(C)CNCCc1ccccc1 + methane (C) -> CCNCN(C)C + toluene (Cc1ccccc1): ΔH 18.2 kJ/mol
  broken: C-C in CN(C)CNCCc1ccccc1 299.4, C-H in methane (C) 438.0
  formed: C-C in CCNCN(C)C 344.5, C-H in toluene (Cc1ccccc1) 374.7

CN(C)CNCN + hydrogen peroxide (OO) -> CN(C)CNCO + hydroxylamine (NO): ΔH -111.4 kJ/mol
  broken: C-N in CN(C)CNCN 341.9, O-O in hydrogen peroxide (OO) 209.5
  formed: C-O in CN(C)CNCO 396.9, N-O in hydroxylamine (NO) 265.9

CN(C)CNCS(C)(=O)=O + hydrogen ([H][H]) -> CN(C)CN + dimethyl sulfone (CS(C)(=O)=O): ΔH -55.5 kJ/mol
  broken: N-C in CN(C)CNCS(C)(=O)=O 367.4, H-H in hydrogen ([H][H]) 435.4
  formed: N-H in CN(C)CN 420.6, C-H in dimethyl sulfone (CS(C)(=O)=O) 437.7

CNCBr + hydrogen peroxide (OO) -> OCBr + CNO: ΔH -82.7 kJ/mol
  broken: C-N in CNCBr 369.0, O-O in hydrogen peroxide (OO) 209.5
  formed: C-O in OCBr 397.4, N-O in CNO 263.8

CNCC(=O)OC + hydrogen fluoride (F) -> fluoromethane (CF) + COC(=O)CN: ΔH 30.3 kJ/mol
  broken: C-N in CNCC(=O)OC 342.4, F-H in hydrogen fluoride (F) 570.3
  formed: C-F in fluoromethane (CF) 461.5, N-H in COC(=O)CN 420.9